**Reaction energies (calculated, isolated molecules, 298.15 K, machine-learned potential, ±0.03 eV)**

| reaction | heat of reaction (eV) | ΔG (eV) |
| --- | --- | --- |
| CN(C)C1CC(c2ccccc2)OC1Cl + Cl -> CN(C)C1COC(c2ccccc2)C1 + ClCl | 1.471 | 1.430 |
| C=C(C#N)OC(C)=O + O -> CC(=O)OC(C)(O)C#N | -0.852 | -0.330 |